Enthalpies of homolysis of NC(=O)c1coc(O)n1 (computed, gas phase, 298.15 K, machine-learned potential, ±0.02 eV)

bond,radicals formed,enthalpy of homolysis (eV)
C-N,[NH2] + O=[C]c1coc(O)n1,4.459
C-C,N[C]=O + Oc1n[c]co1,4.778
C-O,NC(=O)c1co[c]n1 + [OH],5.287
N-H,[NH]C(=O)c1coc(O)n1 + [H],4.997
C-H,NC(=O)c1[c]oc(O)n1 + [H],5.367
O-H,NC(=O)c1coc([O])n1 + [H],3.406